## Reaction enthalpies from bond strengths (computed, isolated molecules, 298.15 K, bond dissociation enthalpies in kJ/mol, machine-learned potential, ±2 kJ/mol)

CP(C)CC(CN)CO + hydrogen ([H][H]) → CP(C)CCCN + methanol (CO); broken C-C in CP(C)CC(CN)CO 362.3, H-H in hydrogen ([H][H]) 435.4; formed C-H in CP(C)CCCN 405.5, C-H in methanol (CO) 401.6; ΔH 797.7 - 807.1 = -9.4 kJ/mol